**Bond dissociation enthalpy by substituent, calculated (isolated molecules, 298.15 K, ±2 kJ/mol)**

substituent	molecule	product	bond dissociation enthalpy (kJ/mol)
methyl	CC(N)CN	CC(N)[CH]N + [H]	385
methoxycarbonyl	COC(=O)C(N)CN	COC(=O)C(N)[CH]N + [H]	382
propargyl	C#CCC(N)CN	C#CCC(N)[CH]N + [H]	381
nitro	NCC(N)[N+](=O)[O-]	N[CH]C(N)[N+](=O)[O-] + [H]	388
2-oxopropyl	CC(=O)CC(N)CN	CC(=O)CC(N)[CH]N + [H]	381
fluoromethyl	NCC(N)CF	N[CH]C(N)CF + [H]	385
propynyl	CC#CC(N)CN	CC#CC(N)[CH]N + [H]	384
hydroxy	NCC(N)O	N[CH]C(N)O + [H]	395
H	NCCN	N[CH]CN + [H]	380

substituent	molecule	product	bond dissociation enthalpy (kJ/mol)
trifluoromethyl	NC(C(=O)NCC(F)(F)F)C(F)(F)F	[NH]C(=O)C(N)C(F)(F)F + [CH2]C(F)(F)F	415
cyano	N#CC(N)C(=O)NCC(F)(F)F	N#CC(N)C([NH])=O + [CH2]C(F)(F)F	416
chloro	NC(Cl)C(=O)NCC(F)(F)F	[NH]C(=O)C(N)Cl + [CH2]C(F)(F)F	409
4-fluorophenyl	NC(C(=O)NCC(F)(F)F)c1ccc(F)cc1	[NH]C(=O)C(N)c1ccc(F)cc1 + [CH2]C(F)(F)F	420
methoxycarbonyl	COC(=O)C(N)C(=O)NCC(F)(F)F	COC(=O)C(N)C([NH])=O + [CH2]C(F)(F)F	420
formyl	NC(C=O)C(=O)NCC(F)(F)F	[NH]C(=O)C(N)C=O + [CH2]C(F)(F)F	428
carbamoyl	NC(=O)C(N)C(=O)NCC(F)(F)F	[NH]C(=O)C(N)C(N)=O + [CH2]C(F)(F)F	416
methylsulfonyl	CS(=O)(=O)C(N)C(=O)NCC(F)(F)F	CS(=O)(=O)C(N)C([NH])=O + [CH2]C(F)(F)F	416
cyclopropyl	NC(C(=O)NCC(F)(F)F)C1CC1	[NH]C(=O)C(N)C1CC1 + [CH2]C(F)(F)F	418
isopropyl	CC(C)C(N)C(=O)NCC(F)(F)F	CC(C)C(N)C([NH])=O + [CH2]C(F)(F)F	417
H	NCC(=O)NCC(F)(F)F	[NH]C(=O)CN + [CH2]C(F)(F)F	414
phenyl	NC(C(=O)NCC(F)(F)F)c1ccccc1	[NH]C(=O)C(N)c1ccccc1 + [CH2]C(F)(F)F	415

substituent	molecule	product	bond dissociation enthalpy (kJ/mol)
mercapto	SCCc1cccc(Br)c1	SCCc1[c]ccc(Br)c1 + [H]	473
hydroxymethyl	OCCCc1cccc(Br)c1	OCCCc1[c]ccc(Br)c1 + [H]	473
formyl	O=CCCc1cccc(Br)c1	O=CCCc1[c]ccc(Br)c1 + [H]	473
carbamoyl	NC(=O)CCc1cccc(Br)c1	NC(=O)CCc1[c]ccc(Br)c1 + [H]	473
benzyl	Brc1cccc(CCCc2ccccc2)c1	Brc1cc[c]c(CCCc2ccccc2)c1 + [H]	472
carboxy	O=C(O)CCc1cccc(Br)c1	O=C(O)CCc1[c]ccc(Br)c1 + [H]	473
phenyl	Brc1cccc(CCc2ccccc2)c1	Brc1cc[c]c(CCc2ccccc2)c1 + [H]	473
acetyl	CC(=O)CCc1cccc(Br)c1	CC(=O)CCc1[c]ccc(Br)c1 + [H]	473
acetoxy	CC(=O)OCCc1cccc(Br)c1	CC(=O)OCCc1[c]ccc(Br)c1 + [H]	473
hydroxy	OCCc1cccc(Br)c1	OCCc1[c]ccc(Br)c1 + [H]	474
bromo	BrCCc1cccc(Br)c1	BrCCc1[c]ccc(Br)c1 + [H]	474
fluoro	FCCc1cccc(Br)c1	FCCc1[c]ccc(Br)c1 + [H]	474